Isomers of C10H12F2N2OS, computed (gas phase, 298.15 K, machine-learned potential, ±1.1 kJ/mol)

isomer,enthalpy above the lowest of these (kJ/mol)
O=C(c1ccns1)[C@@H]1NCCC[C@@H]1C(F)F,0
O=C(c1ccns1)[C@@H]1NCCC[C@H]1C(F)F,1